**Computed conformers (gas phase, atoms numbered as in the SMILES, hydrogens last, ±0.4 kJ/mol)**

O=C(Nc1ncccn1)n1cccc1:

conformer: shape, ΔE (kJ/mol)
1: O1-C2-N3-C4 0°; C2-N3-C4-N5 -1°; O1-C2-N10-C11 -180°, 0.0
2: O1-C2-N3-C4 129°; C2-N3-C4-N5 -171°; O1-C2-N10-C11 157°, 0.5

CS(=O)(=O)[C@H]1C[C@@H](CN)CC[C@H]1S:

1: C1-S2-C5-C6 -38°; C6-C7-C8-N9 -175°; C7-C8-N9-H23 167°; C11-C12-S13-H30 -156°; S2 on C5 equatorial; C8 on C7 equatorial; S13 on C12 axial, 0.0
2: C1-S2-C5-C6 -39°; C6-C7-C8-N9 62°; C7-C8-N9-H23 -79°; C11-C12-S13-H30 -154°; S2 on C5 equatorial; C8 on C7 equatorial; S13 on C12 axial, 1.9
3: C1-S2-C5-C6 -176°; C6-C7-C8-N9 -172°; C7-C8-N9-H23 73°; C11-C12-S13-H30 157°; S2 on C5 equatorial; C8 on C7 equatorial; S13 on C12 axial, 4.4
4: C1-S2-C5-C6 77°; C6-C7-C8-N9 -174°; C7-C8-N9-H23 72°; C11-C12-S13-H30 -173°; S2 on C5 equatorial; C8 on C7 equatorial; S13 on C12 axial, 4.6
5: C1-S2-C5-C6 -48°; C6-C7-C8-N9 -175°; C7-C8-N9-H23 166°; C11-C12-S13-H30 51°; S2 on C5 equatorial; C8 on C7 equatorial; S13 on C12 axial, 4.6